**Enthalpies of homolysis of C=CCC(=O)SC, computed (isolated molecules, 298.15 K, machine-learned potential, ±1.8 kJ/mol)**

| bond | radicals formed | enthalpy of homolysis (kJ/mol) |
| --- | --- | --- |
| C-C | vinyl radical ([CH]=C) + [CH2]C(=O)SC | 398 |
| C-C | allyl radical ([CH2]C=C) + CS[C]=O | 284 |
| C-S | C=CC[C]=O + C[S] | 314 |
| C-S | C=CCC(=O)[S] + methyl radical ([CH3]) | 327 |
| C-H | [CH]=CCC(=O)SC + hydrogen atom ([H]) | 466 |
| C-H | C=[C]CC(=O)SC + hydrogen atom ([H]) | 455 |
| C-H | C=C[CH]C(=O)SC + hydrogen atom ([H]) | 338 |
| C-H | [CH2]SC(=O)CC=C + hydrogen atom ([H]) | 400 |